Vibrations of COCN(C=O)Cc1ccc(F)cc1, C10H12FNO2 (computed, gas phase, harmonic)

Vibrational wavenumbers, cm⁻¹: 25, 58, 67, 87, 118, 150, 187, 211, 256, 305, 333, 356, 386, 421, 427, 454, 489, 514, 575, 644, 714, 720, 780, 831, 845, 866, 903, 949, 964, 968, 988, 1028, 1037, 1071, 1114, 1145, 1179, 1185, 1190, 1224, 1235, 1264, 1310, 1314, 1325, 1351, 1386, 1420, 1432, 1449, 1463, 1479, 1481, 1498, 1506, 1516, 1553, 1644, 1658, 1747, 2988, 3007, 3019, 3063, 3078, 3104, 3124, 3153, 3189, 3200, 3215, 3217
Zero-point energy: 131.7 kcal/mol
Entropy at 298.15 K (vibrations below 60 cm^-1 counted as 60): 478.8 J/(mol K)
Rotational constants (GHz): 1.127, 0.458, 0.384